**Isomers of C4H7NO2 (calculated, gas phase, 298.15 K, from a machine-learned potential, ±0.7 kJ/mol)**

| isomer | relative enthalpy (kJ/mol) |
| --- | --- |
| C=CC/C(O)=N\O | 16.7 |
| C=CC/C(O)=N/O | 0.0 |